Computed positions (Å), displacements from the relaxed shape (Å), forces (eV/Å, ±0.009) and work on the way back, half of force times distance (eV), a distorted molecule. Atoms in the order of the SMILES, hydrogens last

C=CC[C@H](O)[C@H](O)CC(C)(C)C:

Positions:
C1 4.014 -0.186 2.447
C2 3.250 0.668 1.964
C3 2.049 0.763 0.934
C4 0.769 0.517 1.530
O5 0.575 -0.558 2.391
C6 -0.488 0.534 0.788
O7 -1.561 0.835 1.527
C8 -0.511 -0.487 -0.351
C9 -1.584 -0.372 -1.341
C10 -1.196 1.038 -2.292
C11 -1.457 -1.462 -2.341
C12 -3.082 -0.259 -1.128
H13 3.877 -1.155 1.594
H14 4.757 -0.064 3.131
H15 3.255 1.701 2.676
H16 2.386 -0.355 0.343
H17 2.174 1.550 0.343
H18 0.621 1.394 2.383
H19 1.298 -0.791 2.781
H20 -0.540 1.284 0.318
H21 -1.637 0.040 2.040
H22 0.596 -0.694 -0.752
H23 -0.738 -1.470 0.157
H24 -1.388 1.877 -1.825
H25 -0.130 0.821 -2.627
H26 -1.892 1.123 -3.183
H27 -0.351 -1.537 -2.694
H28 -1.482 -2.540 -2.019
H29 -1.953 -1.273 -3.380
H30 -3.094 0.708 -0.440
H31 -3.510 -0.429 -2.090
H32 -3.167 -1.263 -0.491

Displacements:
C1 -0.026 0.046 0.251
C2 0.062 -0.090 0.035
C3 -0.035 0.094 0.012
C4 0.034 -0.032 -0.094
O5 -0.054 0.130 0.070
C6 -0.010 -0.093 0.082
O7 0.086 0.186 0.010
C8 0.013 0.001 -0.018
C9 -0.077 -0.054 0.163
C10 -0.014 0.095 0.012
C11 -0.125 0.070 0.076
C12 -0.121 0.005 -0.088
H13 -0.130 0.007 -0.049
H14 -0.044 0.067 0.175
H15 0.004 0.022 0.175
H16 0.146 -0.155 0.061
H17 0.101 -0.011 0.053
H18 -0.014 0.017 0.047
H19 -0.099 -0.020 -0.112
H20 -0.094 -0.317 0.104
H21 -0.074 0.133 -0.084
H22 0.123 -0.093 0.016
H23 0.003 -0.046 -0.030
H24 -0.032 0.029 -0.102
H25 0.009 -0.120 0.005
H26 -0.079 0.126 0.009
H27 -0.042 0.061 0.098
H28 0.074 -0.085 -0.140
H29 0.051 0.197 -0.106
H30 0.058 0.103 -0.025
H31 0.113 -0.205 -0.183
H32 0.049 -0.111 -0.031

Forces:
C1 0.545 -7.583 -4.560
C2 -5.538 9.517 1.159
C3 4.894 -8.724 1.173
C4 -2.184 3.342 5.623
O5 -5.656 -0.142 -3.401
C6 2.536 -6.184 0.332
O7 -2.588 -1.882 2.327
C8 0.740 -3.402 2.990
C9 0.402 3.402 -5.426
C10 0.514 -6.455 -2.598
C11 3.342 -1.946 -3.504
C12 2.497 -0.805 5.311
H13 1.209 1.717 3.039
H14 1.701 -0.055 1.776
H15 -0.070 -2.116 -1.995
H16 -1.116 3.042 0.668
H17 0.146 3.182 -2.525
H18 0.385 -0.867 -2.350
H19 6.765 -2.140 3.736
H20 1.070 10.713 -7.162
H21 -1.043 -0.323 1.224
H22 -2.621 0.927 0.397
H23 0.392 0.335 -0.259
H24 -0.186 4.229 2.946
H25 -1.335 0.912 0.344
H26 0.877 -0.684 0.716
H27 -1.273 0.536 0.421
H28 -1.118 1.024 0.137
H29 0.236 -0.498 2.154
H30 -1.547 -2.004 -1.655
H31 -0.894 0.784 -0.211
H32 -1.080 2.148 -0.828

Work:
C1 0.754
C2 0.580
C3 0.489
C4 0.355
O5 -0.024
C6 -0.288
O7 0.275
C8 0.024
C9 0.550
C10 0.326
C11 0.410
C12 0.387
H13 0.147
H14 -0.116
H15 0.198
H16 0.297
H17 0.077
H18 0.065
H19 0.523
H20 2.121
H21 0.034
H22 0.201
H23 0.003
H24 0.086
H25 0.060
H26 0.075
H27 -0.064
H28 0.094
H29 0.157
H30 0.127
H31 0.112
H32 0.133

Sum of the work: 8.165 eV. Energy above the relaxed shape: 8.484 eV